Electron affinities of radicals (computed, isolated molecules, 298.15 K, machine-learned potential, ±2 kJ/mol)

| radical | anion | electron affinity (kJ/mol) |
| --- | --- | --- |
| CC[N]C(=O)OCC | CC[N-]C(=O)OCC | 251.3 |
| CC[N]C(=O)OCC#N | CC[N-]C(=O)OCC#N | 309.2 |
| CCNC(=O)O[CH]C#N | CCNC(=O)O[CH-]C#N | 146.4 |
| CC[N]C(=O)OCC(=O)O | CC[N-]C(=O)OCC(=O)O | 328.0 |
| CCNC(=O)O[CH]C(=O)O | CCNC(=O)O[CH-]C(=O)O | 166.5 |
| CCNC(=O)OCC([O])=O | CCNC(=O)OCC(=O)[O-] | 369.3 |
| CC[N]C(=O)OCC(=O)OC | CC[N-]C(=O)OCC(=O)OC | 272.2 |
| CCNC(=O)O[CH]C(=O)OC | CCNC(=O)O[CH-]C(=O)OC | 151.9 |
| CC[N]C(=O)OCC(N)=O | CC[N-]C(=O)OCC(N)=O | 305.2 |
| CCNC(=O)O[CH]C(N)=O | CCNC(=O)O[CH-]C(N)=O | 138.1 |
| CCNC(=O)OCC([NH])=O | CCNC(=O)OCC([NH-])=O | 312.4 |
| CC[N]C(=O)OCC1CC1 | CC[N-]C(=O)OCC1CC1 | 256.0 |